Reaction thermochemistry, computed (isolated molecules, 298.15 K, machine-learned potential, ±3 kJ/mol)

reaction: reaction enthalpy (kJ/mol); ΔG (kJ/mol)
ON=CC1CCCC1C=Cc1cccnn1 + O (water) ⇌ O=CC1CCCC1C=Cc1cccnn1 + NO (hydroxylamine): 54.2; 49.7
O=CC1CCCC1C=Cc1cc([N+](=O)[O-])cnn1 + O (water) ⇌ O=CC1CCCC1C=Cc1cccnn1 + O[N+](=O)[O-] (nitric acid): 108.9; 102.2
C=CC1CCCC1C=O + Cc1cccnn1 ⇌ O=CC1CCCC1C=Cc1cccnn1 + C (methane): -28.5; -15.6
O=CC1CCCC1C=Cc1ccc(Cl)nn1 + Cl (hydrogen chloride) ⇌ O=CC1CCCC1C=Cc1cccnn1 + ClCl (chlorine): 122.7; 119.9
CCC(C)CC(Cl)N(C)C + Cl (hydrogen chloride) ⇌ CCC(C)CCN(C)C + ClCl (chlorine): 151.6; 149.2
CC (ethane) + CCCCCN(C)C ⇌ CCC(C)CCN(C)C + C (methane): -15.7; -9.3
CCC(C)CC + CN(C)C (trimethylamine) ⇌ CCC(C)CCN(C)C + C (methane): -16.9; -8.9
CCC(C)CCN(C)CCl + Cl (hydrogen chloride) ⇌ CCC(C)CCN(C)C + ClCl (chlorine): 139.3; 138.9
CC=NCc1ccc([N+](=O)[O-])cc1 + O (water) ⇌ CC=NCc1ccccc1 + O[N+](=O)[O-] (nitric acid): 131.0; 124.8
C=NCc1ccccc1 + CC (ethane) ⇌ CC=NCc1ccccc1 + C (methane): -36.3; -33.3
ClCC=NCc1ccccc1 + Cl (hydrogen chloride) ⇌ CC=NCc1ccccc1 + ClCl (chlorine): 109.6; 107.2
CC=NCc1ccc(Cl)cc1 + Cl (hydrogen chloride) ⇌ CC=NCc1ccccc1 + ClCl (chlorine): 124.0; 121.5
C#CCCc1cc(Cl)cc(Cl)c1 + Cl (hydrogen chloride) ⇌ C#CCCc1cccc(Cl)c1 + ClCl (chlorine): 120.7; 116.4
C#CC(Cl)Cc1cccc(Cl)c1 + Cl (hydrogen chloride) ⇌ C#CCCc1cccc(Cl)c1 + ClCl (chlorine): 112.2; 107.8
C#CCCc1ccc(Cl)c(Cl)c1 + Cl (hydrogen chloride) ⇌ C#CCCc1cccc(Cl)c1 + ClCl (chlorine): 113.9; 109.3
C=CCCc1cccc(Cl)c1 ⇌ C#CCCc1cccc(Cl)c1 + [H][H] (hydrogen): 167.5; 130.3
O=[N+]([O-])N1CCN(CCO)CC1 ⇌ C=CN1CCN([N+](=O)[O-])CC1 + O (water): 24.5; -22.8
CC(Cl)N1CCN([N+](=O)[O-])CC1 ⇌ C=CN1CCN([N+](=O)[O-])CC1 + Cl (hydrogen chloride): 72.6; 27.4
CCN1CCN([N+](=O)[O-])CC1 ⇌ C=CN1CCN([N+](=O)[O-])CC1 + [H][H] (hydrogen): 109.8; 74.3
O=[N+]([O-])N1CCN(C2CC=CCC2)CC1 ⇌ C=CN1CCN([N+](=O)[O-])CC1 + C=CC=C (1,3-butadiene): 145.7; 83.3
Oc1ccc(Cl)[nH]1 + Br (hydrogen bromide) ⇌ Oc1ccc(Br)[nH]1 + Cl (hydrogen chloride): -5.2; -5.4
Oc1cc(Cl)c(Br)[nH]1 + Cl (hydrogen chloride) ⇌ Oc1ccc(Br)[nH]1 + ClCl (chlorine): 111.3; 109.7
Oc1[nH]c(Br)cc1Cl + Cl (hydrogen chloride) ⇌ Oc1ccc(Br)[nH]1 + ClCl (chlorine): 115.0; 112.7
O=[N+]([O-])c1cc(O)[nH]c1Br + O (water) ⇌ Oc1ccc(Br)[nH]1 + O[N+](=O)[O-] (nitric acid): 117.4; 110.8